## Conformers of CC#C[C@H](C=O)/C=C\c1ccc(N)cc1 (computed, isolated molecules, atoms numbered as in the SMILES, hydrogens last, from a machine-learned potential, ±0.004 eV)

conformer	shape	energy above the lowest (eV)
1	C3-C4-C5-O6 129°; C3-C4-C7-C8 -138°; C7-C8-C9-C10 144°; C11-C12-N13-H25 26°	0.000
2	C3-C4-C5-O6 130°; C3-C4-C7-C8 -138°; C7-C8-C9-C10 -37°; C11-C12-N13-H25 26°	0.001
3	C3-C4-C5-O6 -130°; C3-C4-C7-C8 -97°; C7-C8-C9-C10 35°; C11-C12-N13-H25 156°	0.024
4	C3-C4-C5-O6 -129°; C3-C4-C7-C8 -98°; C7-C8-C9-C10 -145°; C11-C12-N13-H25 157°	0.025
5	C3-C4-C5-O6 -148°; C3-C4-C7-C8 -133°; C7-C8-C9-C10 -47°; C11-C12-N13-H25 -156°	0.041